Geometry and vibrations of C=C[C@@H]1C[C@@H](C(F)F)C[C@H]2C[C@@H](C)[C@H]3CCC[C@@]213, C16H24F2, computed (gas phase, Å, at the energy minimum):

42
C=C[C@@H]1C[C@@H](C(F)F)C[C@H]2C[C@@H](C)[C@H]3CCC[C@@]213
C -2.06 -0.36 1.00
C -1.02 1.93 -1.42
C 0.36 -1.71 -1.48
H -1.62 -1.63 2.75
C 1.36 2.80 -1.14
H -1.93 0.04 -1.75
H 2.18 -1.33 -0.33
H -0.08 -0.36 -3.18
H -2.97 -0.38 0.40
H -0.35 3.69 -0.41
H -2.78 -2.33 1.64
H -2.01 2.25 -1.09
H 0.85 2.48 1.44
H 1.87 -3.02 -0.66
F 1.28 3.33 -2.39
H 1.09 0.27 -2.05
C 0.16 -0.30 -2.12
H -0.87 2.18 1.37
C 0.34 0.49 0.79
H 1.95 1.88 -1.21
H 0.07 -2.47 -2.20
H 2.46 -1.97 -1.95
F 2.10 3.68 -0.40
C -0.01 2.66 -0.53
H 2.02 -0.61 3.64
H -0.17 0.10 2.90
H -0.94 -3.53 0.78
C -0.98 0.40 -1.34
H -1.62 -1.90 -0.84
C 0.64 0.03 2.19
C 1.84 -0.35 2.61
C -1.86 -1.75 1.70
H -0.92 2.25 -2.46
C 0.07 2.00 0.84
C -0.85 -0.21 0.07
H 1.24 0.33 0.20
C 1.80 -2.02 -1.08
C -0.67 -1.68 -0.35
H -2.17 0.45 1.72
C -0.71 -2.48 0.94
H 2.68 -0.42 1.93
H 0.23 -2.42 1.49

Harmonic vibrations (cm^-1): 50, 68, 73, 96, 107, 160, 171, 198, 201, 218, 232, 244, 274, 300, 324, 346, 362, 383, 409, 448, 466, 516, 521, 533, 556, 582, 621, 660, 676, 721, 758, 761, 837, 858, 865, 896, 899, 921, 926, 931, 943, 970, 991, 1003, 1005, 1024, 1029, 1032, 1050, 1077, 1087, 1101, 1105, 1122, 1132, 1141, 1155, 1164, 1177, 1195, 1211, 1221, 1234, 1252, 1259, 1278, 1283, 1290, 1308, 1312, 1320, 1322, 1326, 1330, 1336, 1355, 1363, 1371, 1382, 1386, 1394, 1400, 1407, 1417, 1431, 1458, 1464, 1488, 1492, 1499, 1500, 1501, 1505, 1508, 1521, 1686, 2957, 3012, 3032, 3034, 3037, 3040, 3042, 3050, 3059, 3060, 3069, 3071, 3084, 3086, 3093, 3096, 3103, 3105, 3117, 3123, 3124, 3137, 3150, 3230
Zero-point energy: 983 kJ/mol
Entropy at 298.15 K (vibrations below 60 cm^-1 counted as 60): 535.5 J/(mol K)
Rotational constants (GHz): 0.640, 0.329, 0.304